# Vibrations, computed (gas phase, harmonic)

## NCCC(F)=C=O, C4H6FNO

Harmonic vibrations (cm^-1): 55, 102, 164, 206, 247, 329, 397, 430, 522, 658, 747, 851, 872, 931, 1052, 1116, 1166, 1212, 1250, 1341, 1365, 1425, 1434, 1468, 1522, 1656, 2194, 3002, 3041, 3086, 3103, 3507, 3594
Zero-point energy: 263 kJ/mol
Entropy at 298.15 K (vibrations below 60 cm^-1 counted as 60): 364.2 J/(mol K)
Rotational constants (GHz): 3.801, 1.775, 1.444

## C=C/C=C/c1cccc(NC(C)=O)c1, C12H13NO

Harmonic vibrations (cm^-1): 34, 39, 47, 67, 79, 123, 161, 163, 257, 267, 301, 341, 341, 376, 451, 521, 524, 540, 582, 617, 626, 663, 680, 704, 790, 795, 870, 902, 918, 922, 963, 967, 971, 982, 986, 1014, 1032, 1036, 1057, 1118, 1180, 1189, 1193, 1265, 1276, 1295, 1316, 1321, 1346, 1358, 1405, 1457, 1472, 1482, 1499, 1511, 1573, 1633, 1651, 1654, 1688, 1759, 3055, 3131, 3140, 3146, 3154, 3162, 3163, 3168, 3182, 3203, 3245, 3260, 3641
Zero-point energy: 580 kJ/mol
Entropy at 298.15 K (vibrations below 60 cm^-1 counted as 60): 498.2 J/(mol K)
Rotational constants (GHz): 0.894, 0.397, 0.275